# Proton affinities, computed (gas phase, 298.15 K, machine-learned potential, ±0.02 eV)

## COC(=O)CCC(C)NC(C)=O

ion formed: atom; proton affinity (eV)
COC(=O)CCC(C)NC(C)=[OH+]: O; 9.681

## N#CC1CCC(=O)C(c2ccccc2)C1

N#CC1CCC(=[OH+])C(c2ccccc2)C1: O; 8.723
[NH+]#CC1CCC(=O)C(c2ccccc2)C1: N; 8.236

## CC(C)C1CC(N(C)C)CO1

CC(C)C1CC([NH+](C)C)CO1: N; 10.022
CC(C)C1CC(N(C)C)C[OH+]1: O; 8.835

## CC(=O)OCCCC#N

CC(=[OH+])OCCCC#N: O; 8.707
CC(=O)OCCCC#[NH+]: N; 8.290
CC(=O)[OH+]CCCC#N: O; 8.056